Geometry, calculated (isolated molecules, Å, at the energy minimum)

21
C10H7NO3
H 1.9592 0.5722 1.7570
C 3.1247 1.5009 0.1894
C 1.9785 1.7925 -1.9074
C -2.8605 -2.3796 0.4337
C -2.0522 -1.2584 0.7557
C 1.9870 0.9149 0.7333
C 0.8339 1.2117 -1.3755
O -3.6016 -1.3170 2.2302
C 0.8609 0.7779 -0.0596
H 4.0089 1.6154 0.7994
O -0.4720 -1.3997 -0.9826
C 3.1230 1.9378 -1.1300
H 4.0082 2.3917 -1.5510
H -0.0584 1.0900 -1.9700
O -0.2790 0.2554 0.5544
N -2.4827 -0.6220 1.8187
C -0.8538 -0.8246 -0.0003
C -3.8072 -2.3539 1.3970
H -4.6584 -2.9706 1.6211
H 1.9739 2.1319 -2.9331
H -2.7326 -3.0666 -0.3805
SMILES: O=C(Oc1ccccc1)c1ccon1